Enthalpies of isomers of C13H14N2O (calculated, isolated molecules, 298.15 K, ±1.1 kJ/mol)

isomer                            ΔH relative to the lowest isomer listed (kJ/mol)
C=CO[C@@H](/C=C/c1ccc(N)cc1)CC#N  0
C=CO[C@@H](/C=C\c1ccc(N)cc1)CC#N  8